Calculated bond dissociation enthalpies (isolated molecules, 298.15 K, ±0.4 kcal/mol)

**CN(C)CSCC1CC1**

bond  radicals formed          bond dissociation enthalpy (kcal/mol)
C-N   [CH3] + C[N]CSCC1CC1     78.9
C-N   C[N]C + [CH2]SCC1CC1     74.0
C-S   [CH2]N(C)C + [S]CC1CC1   67.4
C-S   CN(C)C[S] + [CH2]C1CC1   70.8
C-C   [CH2]SCN(C)C + [CH]1CC1  91.6
C-H   [CH2]N(C)CSCC1CC1 + [H]  92.6
C-H   CN(C)[CH]SCC1CC1 + [H]   89.4
C-H   CN(C)CS[CH]C1CC1 + [H]   92.4
C-H   CN(C)CSC[C]1CC1 + [H]    107.4
C-H   CN(C)CSCC1[CH]C1 + [H]   108.7

**CN(C)CSCC=O**

bond  radicals formed        bond dissociation enthalpy (kcal/mol)
C-N   [CH3] + C[N]CSCC=O     80.2
C-N   C[N]C + [CH2]SCC=O     74.5
C-S   [CH2]N(C)C + O=CC[S]   68.4
C-S   CN(C)C[S] + [CH2]C=O   66.4
C-C   [CH2]SCN(C)C + [CH]=O  76.3
C-H   [CH2]N(C)CSCC=O + [H]  92.8
C-H   CN(C)[CH]SCC=O + [H]   89.1
C-H   CN(C)CS[CH]C=O + [H]   83.7
C-H   CN(C)CSC[C]=O + [H]    90.1

**CN(C)CSCCF**

bond  radicals formed        bond dissociation enthalpy (kcal/mol)
C-N   [CH3] + C[N]CSCCF      79.4
C-N   C[N]C + [CH2]SCCF      73.4
C-S   [CH2]N(C)C + FCC[S]    66.8
C-S   CN(C)C[S] + [CH2]CF    73.3
C-C   [CH2]SCN(C)C + [CH2]F  83.9
C-F   [CH2]CSCN(C)C + [F]    111.7
C-H   [CH2]N(C)CSCCF + [H]   93.6
C-H   CN(C)[CH]SCCF + [H]    88.9
C-H   CN(C)CS[CH]CF + [H]    93.1
C-H   CN(C)CSC[CH]F + [H]    98.1

**CN(C)CSCCN**

bond  radicals formed        bond dissociation enthalpy (kcal/mol)
C-N   [CH3] + C[N]CSCCN      78.9
C-N   C[N]C + [CH2]SCCN      73.8
C-S   [CH2]N(C)C + NCC[S]    66.9
C-S   CN(C)C[S] + [CH2]CN    74.3
C-C   [CH2]SCN(C)C + [CH2]N  75.8
C-N   [CH2]CSCN(C)C + [NH2]  85.8
C-H   [CH2]N(C)CSCCN + [H]   93.6
C-H   CN(C)[CH]SCCN + [H]    89.3
C-H   CN(C)CS[CH]CN + [H]    94.1
C-H   CN(C)CSC[CH]N + [H]    89.4
N-H   CN(C)CSCC[NH] + [H]    101.0

**CN(C)CSCCl**

bond  radicals formed       bond dissociation enthalpy (kcal/mol)
C-N   [CH3] + C[N]CSCCl     79.8
C-N   C[N]C + [CH2]SCCl     75.3
C-S   [CH2]N(C)C + [S]CCl   69.0
C-S   CN(C)C[S] + [CH2]Cl   71.2
C-Cl  [CH2]SCN(C)C + [Cl]   76.4
C-H   [CH2]N(C)CSCCl + [H]  94.6
C-H   CN(C)[CH]SCCl + [H]   89.5
C-H   CN(C)CS[CH]Cl + [H]   94.1

**CN(C)CSCF**

bond  radicals formed      bond dissociation enthalpy (kcal/mol)
C-N   [CH3] + C[N]CSCF     79.5
C-N   C[N]C + [CH2]SCF     75.1
C-S   [CH2]N(C)C + FC[S]   67.3
C-S   CN(C)C[S] + [CH2]F   74.6
C-F   [CH2]SCN(C)C + [F]   104.7
C-H   [CH2]N(C)CSCF + [H]  93.4
C-H   CN(C)[CH]SCF + [H]   89.2
C-H   CN(C)CS[CH]F + [H]   95.3

**CN(C)CSCN**

bond  radicals formed       bond dissociation enthalpy (kcal/mol)
C-N   [CH3] + C[N]CSCN      78.5
C-N   C[N]C + [CH2]SCN      73.8
C-S   [CH2]N(C)C + NC[S]    67.7
C-S   CN(C)C[S] + [CH2]N    68.0
C-N   [CH2]SCN(C)C + [NH2]  80.3
C-H   [CH2]N(C)CSCN + [H]   95.3
C-H   CN(C)[CH]SCN + [H]    89.2
C-H   CN(C)CS[CH]N + [H]    90.3
N-H   CN(C)CSC[NH] + [H]    101.4

**CN(C)CSCO**

bond  radicals formed      bond dissociation enthalpy (kcal/mol)
C-N   [CH3] + C[N]CSCO     79.4
C-N   C[N]C + [CH2]SCO     76.5
C-S   [CH2]N(C)C + OC[S]   69.6
C-S   CN(C)C[S] + [CH2]O   73.5
C-O   [CH2]SCN(C)C + [OH]  90.1
C-H   [CH2]N(C)CSCO + [H]  95.1
C-H   CN(C)[CH]SCO + [H]   92.1
C-H   CN(C)CS[CH]O + [H]   90.3
O-H   CN(C)CSC[O] + [H]    105.9